Geometry and vibrations of CO/C=C\C=C\[SiH3], C5H10OSi (computed, gas phase, Å, at the energy minimum)

Harmonic vibrations (cm^-1): 43, 84, 90, 140, 170, 181, 229, 329, 388, 455, 616, 657, 715, 768, 831, 848, 930, 948, 955, 968, 978, 1027, 1124, 1160, 1185, 1201, 1262, 1299, 1329, 1427, 1488, 1506, 1514, 1624, 1695, 2236, 2242, 2250, 3026, 3096, 3118, 3154, 3157, 3162, 3196
Zero-point energy: 84.1 kcal/mol
Entropy at 298.15 K (vibrations below 60 cm^-1 counted as 60): 402.5 J/(mol K)
Rotational constants (GHz): 6.893, 0.702, 0.645

17
C5H10OSi
H -0.7515 0.3108 -2.0611
H 3.1142 3.2588 0.1204
C -1.5088 -0.8013 -0.4853
H -2.4001 -1.1046 -1.0235
H 0.7466 0.0820 0.6561
C 0.6180 0.4344 -0.3616
H -2.3096 -2.3172 2.2410
Si 3.0525 1.7857 0.0156
H 4.2922 1.3418 -0.6561
C -2.5642 -1.8896 1.2774
H 3.0046 1.2060 1.3730
H -2.9129 -2.6796 0.6106
C -0.5809 -0.0093 -1.0426
H 1.3861 1.5756 -1.9312
H -3.3517 -1.1459 1.4049
O -1.3830 -1.2888 0.7715
C 1.5485 1.2413 -0.9092